Computed bond strengths (isolated molecules, 298.15 K, from a machine-learned potential, ±3 kJ/mol):

**CC(=O)OCCCN**

bond  radicals formed                         bond dissociation enthalpy (kJ/mol)
C-H   CC(=O)OC[CH]CN + hydrogen atom ([H])    420.3
N-H   CC(=O)OCCC[NH] + hydrogen atom ([H])    417.2
C-O   acetyl radical (C[C]=O) + NCCC[O]       415.6
C-H   [CH2]C(=O)OCCCN + hydrogen atom ([H])   412.0
C-H   CC(=O)O[CH]CCN + hydrogen atom ([H])    409.8
C-C   methyl radical ([CH3]) + NCCCO[C]=O     391.5
C-H   CC(=O)OCC[CH]N + hydrogen atom ([H])    385.2
C-C   [CH2]OC(C)=O + [CH2]CN                  376.2
C-O   CC([O])=O + [CH2]CCN                    374.2
C-N   [CH2]CCOC(C)=O + amino radical ([NH2])  359.6
C-C   [CH2]COC(C)=O + [CH2]N                  348.9

**CC(=O)Nc1cccc2ccc(C)cc12**

bond  radicals formed                                     bond dissociation enthalpy (kJ/mol)
C-H   CC(=O)Nc1cc[c]c2ccc(C)cc12 + hydrogen atom ([H])    475.3
C-H   CC(=O)Nc1cccc2[c]cc(C)cc12 + hydrogen atom ([H])    472.6
C-H   CC(=O)Nc1[c]ccc2ccc(C)cc12 + hydrogen atom ([H])    472.3
C-H   CC(=O)Nc1cccc2c[c]c(C)cc12 + hydrogen atom ([H])    472.1
C-H   CC(=O)Nc1c[c]cc2ccc(C)cc12 + hydrogen atom ([H])    471.7
C-H   CC(=O)Nc1cccc2ccc(C)[c]c12 + hydrogen atom ([H])    459.4
C-N   CC([NH])=O + Cc1ccc2ccc[c]c2c1                      454.0
C-C   CC(=O)Nc1cccc2cc[c]cc12 + methyl radical ([CH3])    434.1
C-H   [CH2]C(=O)Nc1cccc2ccc(C)cc12 + hydrogen atom ([H])  409.1
N-H   CC(=O)[N]c1cccc2ccc(C)cc12 + hydrogen atom ([H])    380.3
C-H   [CH2]c1ccc2cccc(NC(C)=O)c2c1 + hydrogen atom ([H])  370.8
C-C   methyl radical ([CH3]) + Cc1ccc2cccc(N[C]=O)c2c1    366.7
C-N   acetyl radical (C[C]=O) + Cc1ccc2cccc([NH])c2c1     325.3

**COC(=O)CCCCC#N**

bond  radicals formed                           bond dissociation enthalpy (kJ/mol)
C-C   [CH2]CCCC(=O)OC + [C]#N                   509.6
C-O   methoxy radical (C[O]) + N#CCCCC[C]=O     422.1
C-H   COC(=O)C[CH]CCC#N + hydrogen atom ([H])   418.7
C-H   COC(=O)CC[CH]CC#N + hydrogen atom ([H])   416.9
C-H   [CH2]OC(=O)CCCCC#N + hydrogen atom ([H])  416.2
C-H   COC(=O)[CH]CCCC#N + hydrogen atom ([H])   394.6
C-C   CO[C]=O + [CH2]CCCC#N                     394.4
C-H   COC(=O)CCC[CH]C#N + hydrogen atom ([H])   391.1
C-C   [CH2]CC(=O)OC + [CH2]CC#N                 382.6
C-O   methyl radical ([CH3]) + N#CCCCCC([O])=O  369.6
C-C   [CH2]C(=O)OC + [CH2]CCC#N                 363.5
C-C   [CH2]CCC(=O)OC + [CH2]C#N                 352.8

**NNc1ccccc1C#CC1CCCCc2occc21**

bond  radicals formed                                        bond dissociation enthalpy (kJ/mol)
C-C   NNc1[c]cccc1 + [C]#CC1CCCCc2occc21                     593.4
C-H   NNc1ccccc1C#CC1CCCCc2o[c]cc21 + hydrogen atom ([H])    500.4
C-H   NNc1ccccc1C#CC1CCCCc2oc[c]c21 + hydrogen atom ([H])    499.9
C-H   NNc1cc[c]cc1C#CC1CCCCc2occc21 + hydrogen atom ([H])    476.1
C-H   NNc1ccc[c]c1C#CC1CCCCc2occc21 + hydrogen atom ([H])    475.1
C-H   NNc1[c]cccc1C#CC1CCCCc2occc21 + hydrogen atom ([H])    471.9
C-H   NNc1c[c]ccc1C#CC1CCCCc2occc21 + hydrogen atom ([H])    470.8
C-C   [C]#Cc1ccccc1NN + [CH]1CCCCc2occc21                    426.9
C-H   NNc1ccccc1C#CC1[CH]CCCc2occc21 + hydrogen atom ([H])   416.1
C-H   NNc1ccccc1C#CC1CC[CH]Cc2occc21 + hydrogen atom ([H])   415.5
C-H   NNc1ccccc1C#CC1C[CH]CCc2occc21 + hydrogen atom ([H])   409.0
C-N   [NH]N + C(#CC1CCCCc2occc21)c1[c]cccc1                  365.7
C-H   NNc1ccccc1C#CC1CCC[CH]c2occc21 + hydrogen atom ([H])   354.0
N-H   [NH]Nc1ccccc1C#CC1CCCCc2occc21 + hydrogen atom ([H])   331.2
N-H   N[N]c1ccccc1C#CC1CCCCc2occc21 + hydrogen atom ([H])    330.2
C-H   NNc1ccccc1C#C[C]1CCCCc2occc21 + hydrogen atom ([H])    317.2
N-N   amino radical ([NH2]) + [NH]c1ccccc1C#CC1CCCCc2occc21  225.2

**O=C(Nc1cnccn1)c1cnc(S(=O)(=O)NC2CC2)[nH]1**

bond  radicals formed                                                     bond dissociation enthalpy (kJ/mol)
C-H   O=C(Nc1cnccn1)c1[c]nc(S(=O)(=O)NC2CC2)[nH]1 + hydrogen atom ([H])   486.0
C-C   O=[C]Nc1cnccn1 + O=S(=O)(NC1CC1)c1nc[c][nH]1                        460.3
C-H   O=C(Nc1[c]nccn1)c1cnc(S(=O)(=O)NC2CC2)[nH]1 + hydrogen atom ([H])   454.0
C-H   O=C(Nc1cnccn1)c1cnc(S(=O)(=O)NC2[CH]C2)[nH]1 + hydrogen atom ([H])  452.9
C-N   [NH]C(=O)c1cnc(S(=O)(=O)NC2CC2)[nH]1 + [c]1cnccn1                   452.1
C-H   O=C(Nc1cnc[c]n1)c1cnc(S(=O)(=O)NC2CC2)[nH]1 + hydrogen atom ([H])   450.7
C-H   O=C(Nc1cn[c]cn1)c1cnc(S(=O)(=O)NC2CC2)[nH]1 + hydrogen atom ([H])   449.3
C-H   O=C(Nc1cnccn1)c1cnc(S(=O)(=O)N[C]2CC2)[nH]1 + hydrogen atom ([H])   433.5
C-N   [NH]S(=O)(=O)c1ncc(C(=O)Nc2cnccn2)[nH]1 + [CH]1CC1                  422.7
N-H   O=C([N]c1cnccn1)c1cnc(S(=O)(=O)NC2CC2)[nH]1 + hydrogen atom ([H])   418.6
N-H   O=C(Nc1cnccn1)C1=CN=C(S(=O)(=O)NC2CC2)[N]1 + hydrogen atom ([H])    410.9
N-H   O=C(Nc1cnccn1)c1cnc(S(=O)(=O)[N]C2CC2)[nH]1 + hydrogen atom ([H])   405.2
C-N   O=[C]c1cnc(S(=O)(=O)NC2CC2)[nH]1 + [NH]c1cnccn1                     363.7
C-S   O=C(Nc1cnccn1)c1cn[c][nH]1 + O=[S](=O)NC1CC1                        357.1
N-S   O=C(Nc1cnccn1)c1cnc([S](=O)=O)[nH]1 + [NH]C1CC1                     302.5

**O=C(Cc1ccccc1)Nc1ccccc1**

bond  radicals formed                                    bond dissociation enthalpy (kJ/mol)
C-H   O=C(Cc1ccccc1)Nc1[c]cccc1 + hydrogen atom ([H])    474.6
C-H   O=C(Cc1ccccc1)Nc1cc[c]cc1 + hydrogen atom ([H])    474.3
C-H   O=C(Cc1cc[c]cc1)Nc1ccccc1 + hydrogen atom ([H])    473.0
C-H   O=C(Cc1[c]cccc1)Nc1ccccc1 + hydrogen atom ([H])    472.4
C-H   O=C(Cc1c[c]ccc1)Nc1ccccc1 + hydrogen atom ([H])    471.9
C-H   O=C(Cc1ccccc1)Nc1c[c]ccc1 + hydrogen atom ([H])    470.9
C-N   [NH]C(=O)Cc1ccccc1 + phenyl radical ([c]1ccccc1)   466.5
C-C   [CH2]C(=O)Nc1ccccc1 + phenyl radical ([c]1ccccc1)  418.9
N-H   O=C(Cc1ccccc1)[N]c1ccccc1 + hydrogen atom ([H])    412.1
C-H   O=C([CH]c1ccccc1)Nc1ccccc1 + hydrogen atom ([H])   370.3
C-N   O=[C]Cc1ccccc1 + [NH]c1ccccc1                      356.9
C-C   O=[C]Nc1ccccc1 + benzyl radical ([CH2]c1ccccc1)    320.0

**C=CC(=O)OCc1cccs1**

bond  radicals formed                             bond dissociation enthalpy (kJ/mol)
C-H   C=CC(=O)OCc1cc[c]s1 + hydrogen atom ([H])   492.0
C-H   C=CC(=O)OCc1[c]ccs1 + hydrogen atom ([H])   486.7
C-H   C=CC(=O)OCc1c[c]cs1 + hydrogen atom ([H])   483.3
C-H   C=[C]C(=O)OCc1cccs1 + hydrogen atom ([H])   470.3
C-H   [CH]=CC(=O)OCc1cccs1 + hydrogen atom ([H])  469.9
C-C   [CH2]OC(=O)C=C + [c]1cccs1                  445.3
C-C   vinyl radical ([CH]=C) + O=[C]OCc1cccs1     437.7
C-O   C=C[C]=O + [O]Cc1cccs1                      421.6
C-H   C=CC(=O)O[CH]c1cccs1 + hydrogen atom ([H])  358.7
C-O   C=CC([O])=O + [CH2]c1cccs1                  310.3